## Computed conformers (gas phase, atoms numbered as in the SMILES, hydrogens last, from a machine-learned potential, ±0.4 kJ/mol)

### CN(C)N[C@@H](C(=O)O)S(C)(=O)=O

conformer,shape,relative energy (kJ/mol)
1,C1-N2-N4-C5 78°; N2-N4-C5-C6 60°; N4-C5-C6-O7 157°; C5-C6-O8-H21 -4°; N4-C5-S9-C10 167°,0.0
2,C1-N2-N4-C5 -81°; N2-N4-C5-C6 100°; N4-C5-C6-O7 14°; C5-C6-O8-H21 -177°; N4-C5-S9-C10 53°,2.9
3,C1-N2-N4-C5 130°; N2-N4-C5-C6 -179°; N4-C5-C6-O7 40°; C5-C6-O8-H21 -176°; N4-C5-S9-C10 89°,2.9
4,C1-N2-N4-C5 133°; N2-N4-C5-C6 173°; N4-C5-C6-O7 -127°; C5-C6-O8-H21 179°; N4-C5-S9-C10 92°,4.3
5,C1-N2-N4-C5 99°; N2-N4-C5-C6 78°; N4-C5-C6-O7 35°; C5-C6-O8-H21 -176°; N4-C5-S9-C10 -46°,8.2

### O=C(O)n1cnc(/N=N/c2cnnnc2Br)c1O

conformer,shape,relative energy (kJ/mol)
1,O1-C2-O3-H19 0°; O1-C2-N4-C5 1°; N6-C7-N8-N9 -180°; N8-N9-C10-C11 0°; C7-C17-O18-H22 0°; hydrogen bond O18-H···N9 1.81 Å,0.0
2,O1-C2-O3-H19 180°; O1-C2-N4-C5 0°; N6-C7-N8-N9 -180°; N8-N9-C10-C11 0°; C7-C17-O18-H22 0°; hydrogen bond O18-H···N9 1.82 Å,2.0
3,O1-C2-O3-H19 0°; O1-C2-N4-C5 179°; N6-C7-N8-N9 180°; N8-N9-C10-C11 0°; C7-C17-O18-H22 0°; hydrogen bond O18-H···N9 1.82 Å,2.9